## Conformers, computed (gas phase, atoms numbered as in the SMILES, hydrogens last, machine-learned potential, ±0.1 kcal/mol)

### CC(C)CC(=O)/C=C(\O)c1ccco1

conformer: shape | energy above the lowest (kcal/mol)
- 1: C1-C2-C4-C5 -170°; C2-C4-C5-O6 22°; C4-C5-C7-C8 -177°; C7-C8-O9-H25 0°; C7-C8-C10-C11 -180°; hydrogen bond O9-H···O6 1.64 Å | 0.00
- 2: C1-C2-C4-C5 178°; C2-C4-C5-O6 108°; C4-C5-C7-C8 177°; C7-C8-O9-H25 1°; C7-C8-C10-C11 179°; hydrogen bond O9-H···O6 1.63 Å | 0.05
- 3: C1-C2-C4-C5 60°; C2-C4-C5-O6 -104°; C4-C5-C7-C8 -177°; C7-C8-O9-H25 0°; C7-C8-C10-C11 -179°; hydrogen bond O9-H···O6 1.63 Å | 0.06
- 4: C1-C2-C4-C5 61°; C2-C4-C5-O6 -86°; C4-C5-C7-C8 -180°; C7-C8-O9-H25 0°; C7-C8-C10-C11 180°; hydrogen bond O9-H···O6 1.62 Å | 1.00

### CS(=O)(=O)[C@@H]1CCC[C@@H]2N[C@H]2C1

conformer: shape; energy above the lowest (kcal/mol)
- 1: C1-S2-C5-C6 -177°; 0.00
- 2: C1-S2-C5-C6 60°; 0.72
- 3: C1-S2-C5-C6 -67°; 0.93
- 4: C1-S2-C5-C6 -66°; 1.16
- 5: C1-S2-C5-C6 -157°; 1.61

### CS(=O)(=O)[C@@H]1CCC[C@H]2N[C@@H]2C1

- 1: C1-S2-C5-C6 -161°; 0.00
- 2: C1-S2-C5-C6 -64°; 0.17
- 3: C1-S2-C5-C6 61°; 0.27
- 4: C1-S2-C5-C6 -65°; 0.89
- 5: C1-S2-C5-C6 -51°; 1.01

### CS(=O)(=O)[C@@H]1CCC[C@H]2N[C@H]2C1

- 1: C1-S2-C5-C6 -66°; 0.00
- 2: C1-S2-C5-C6 63°; 0.05
- 3: C1-S2-C5-C6 -69°; 1.37
- 4: C1-S2-C5-C6 -167°; 3.03
- 5: C1-S2-C5-C6 -58°; 3.05